Computed conformers (isolated molecules, atoms numbered as in the SMILES, hydrogens last, from a machine-learned potential, ±0.1 kcal/mol)

**O=S(=O)(Nc1nn[nH]c1CCO)[C@@H]1CCC[C@@H]2CC[C@H]2C1**

conformer: shape, relative energy (kcal/mol)
1: O1-S2-N4-C5 56°; S2-N4-C5-N6 105°; N8-C9-C10-C11 35°; C9-C10-C11-O12 -61°; C10-C11-O12-H28 -76°; hydrogen bond N8-H···O12 2.17 Å, 0.00
2: O1-S2-N4-C5 48°; S2-N4-C5-N6 75°; N8-C9-C10-C11 -124°; C9-C10-C11-O12 56°; C10-C11-O12-H28 -99°; hydrogen bond O12-H···O1 1.97 Å, 2.49
3: O1-S2-N4-C5 59°; S2-N4-C5-N6 100°; N8-C9-C10-C11 111°; C9-C10-C11-O12 75°; C10-C11-O12-H28 -42°, 3.71
4: O1-S2-N4-C5 17°; S2-N4-C5-N6 -149°; N8-C9-C10-C11 48°; C9-C10-C11-O12 -66°; C10-C11-O12-H28 179°; hydrogen bond N8-H···O12 2.15 Å, 3.91
5: O1-S2-N4-C5 -7°; S2-N4-C5-N6 -122°; N8-C9-C10-C11 -39°; C9-C10-C11-O12 63°; C10-C11-O12-H28 175°; hydrogen bond N8-H···O12 2.15 Å, 4.28

**O=S(=O)(Nc1nn[nH]n1)[C@@H]1CSC[C@H]2OCN[C@@H]12**

1: O1-S2-N4-C5 -174°; S2-N4-C5-N6 -88°; O1-S2-C10-C11 73°; hydrogen bond N4-H···N17 2.17 Å, 0.00
2: O1-S2-N4-C5 -58°; S2-N4-C5-N6 -158°; O1-S2-C10-C11 -44°; S2 on C10 equatorial; O15 on C14 axial; N17 on C18 equatorial, 0.77
3: O1-S2-N4-C5 32°; S2-N4-C5-N6 -141°; O1-S2-C10-C11 -173°, 4.01
4: O1-S2-N4-C5 7°; S2-N4-C5-N6 -132°; O1-S2-C10-C11 73°, 4.29
5: O1-S2-N4-C5 -30°; S2-N4-C5-N6 132°; O1-S2-C10-C11 -57°, 4.52

**O=S(=O)(Nc1nn[nH]n1)c1ccccc1**

1: O1-S2-N4-C5 -56°; S2-N4-C5-N6 -162°; O1-S2-C10-C11 -160°, 0.00
2: O1-S2-N4-C5 -30°; S2-N4-C5-N6 152°; O1-S2-C10-C11 -159°, 0.11
3: O1-S2-N4-C5 159°; S2-N4-C5-N6 40°; O1-S2-C10-C11 -160°, 0.28
4: O1-S2-N4-C5 52°; S2-N4-C5-N6 -3°; O1-S2-C10-C11 158°, 0.55

**O=S(=O)(Nc1nnc(C(F)(F)F)c(F)n1)C1CCC1**

1: O1-S2-N4-C5 35°; S2-N4-C5-N6 -152°; N7-C8-C9-F10 123°; O1-S2-C16-C17 180°, 0.00
2: O1-S2-N4-C5 -170°; S2-N4-C5-N6 -26°; N7-C8-C9-F10 121°; O1-S2-C16-C17 -44°, 0.13
3: O1-S2-N4-C5 -167°; S2-N4-C5-N6 -28°; N7-C8-C9-F10 121°; O1-S2-C16-C17 60°, 0.78

**O=S(=O)(Nc1nnc(COc2ccccn2)o1)c1cccnn1**

1: O1-S2-N4-C5 168°; S2-N4-C5-N6 -160°; N7-C8-C9-O10 115°; C8-C9-O10-C11 89°; C9-O10-C11-C12 179°, 0.00
2: O1-S2-N4-C5 -59°; S2-N4-C5-N6 -166°; N7-C8-C9-O10 150°; C8-C9-O10-C11 -71°; C9-O10-C11-C12 -168°, 0.16
3: O1-S2-N4-C5 -60°; S2-N4-C5-N6 4°; N7-C8-C9-O10 -115°; C8-C9-O10-C11 -177°; C9-O10-C11-C12 180°, 0.89
4: O1-S2-N4-C5 168°; S2-N4-C5-N6 0°; N7-C8-C9-O10 150°; C8-C9-O10-C11 -68°; C9-O10-C11-C12 -180°, 1.29
5: O1-S2-N4-C5 59°; S2-N4-C5-N6 165°; N7-C8-C9-O10 116°; C8-C9-O10-C11 176°; C9-O10-C11-C12 179°, 2.22

**O=S(=O)(Nc1nnc2c(n1)CCCO2)[C@@H]1CCCOC1**

1: O1-S2-N4-C5 -160°; S2-N4-C5-N6 142°; O1-S2-C15-C16 72°; S2 on C15 equatorial, 0.00
2: O1-S2-N4-C5 29°; S2-N4-C5-N6 -142°; O1-S2-C15-C16 -179°; S2 on C15 equatorial, 0.25
3: O1-S2-N4-C5 -162°; S2-N4-C5-N6 -41°; O1-S2-C15-C16 76°; S2 on C15 equatorial, 0.43
4: O1-S2-N4-C5 33°; S2-N4-C5-N6 41°; O1-S2-C15-C16 -177°; S2 on C15 equatorial, 0.61
5: O1-S2-N4-C5 12°; S2-N4-C5-N6 51°; O1-S2-C15-C16 69°; S2 on C15 equatorial, 2.14